# Computed bond dissociation enthalpy by substituent (gas phase, 298.15 K, ±2 kJ/mol)

substituent: molecule | product | bond dissociation enthalpy (kJ/mol)
- benzyl: c1ccc(Cc2cscn2)cc1 | [c]1nc(Cc2ccccc2)cs1 + [H] | 462
- carbamoyl: NC(=O)c1cscn1 | NC(=O)c1cs[c]n1 + [H] | 470
- bromo: Brc1cscn1 | Brc1cs[c]n1 + [H] | 470
- formyl: O=Cc1cscn1 | O=Cc1cs[c]n1 + [H] | 469
- vinyl: C=Cc1cscn1 | C=Cc1cs[c]n1 + [H] | 465
- methylsulfonyl: CS(=O)(=O)c1cscn1 | CS(=O)(=O)c1cs[c]n1 + [H] | 463
- ethyl: CCc1cscn1 | CCc1cs[c]n1 + [H] | 465
- acetamido: CC(=O)Nc1cscn1 | CC(=O)Nc1cs[c]n1 + [H] | 471